## Calculated tautomeric equilibria (isolated molecules, 298.15 K, ±0.02 eV)

tautomer A	tautomer B	ΔH (A to B) (eV)	ΔG (A to B) (eV)
CN(C)c1nc(C=O)c[nH]1	CN(C)c1ncc(C=O)[nH]1	-0.180	-0.180
CN(C)c1nc(C=O)c[nH]1	CN(C)C1=NC(C=O)C=N1	0.576	0.543
CN(C)c1nc(C=O)c[nH]1	CN(C)C1=NC(=CO)C=N1	0.243	0.244